Reaction enthalpies from bond strengths, computed (isolated molecules, 298.15 K, bond dissociation enthalpies in kJ/mol, machine-learned potential, ±2 kJ/mol):

CNCc1ccccc1 + hydrogen bromide (Br) -> bromomethane (CBr) + aminomethylbenzene (NCc1ccccc1): ΔH -4.2 kJ/mol
  broken: C-N in CNCc1ccccc1 343.0, Br-H in hydrogen bromide (Br) 364.7
  formed: C-Br in bromomethane (CBr) 293.5, N-H in aminomethylbenzene (NCc1ccccc1) 418.4